Calculated vibrations of O=C/C=C\C(=O)OCC1CC1, C8H10O3 (isolated molecules, harmonic)

Harmonic vibrations (cm^-1): 19, 56, 76, 88, 99, 162, 238, 266, 317, 342, 365, 393, 508, 638, 664, 746, 782, 817, 844, 853, 889, 940, 953, 1016, 1022, 1033, 1044, 1059, 1087, 1094, 1139, 1205, 1212, 1226, 1229, 1245, 1319, 1375, 1387, 1436, 1450, 1478, 1498, 1522, 1675, 1731, 1776, 3068, 3080, 3137, 3149, 3157, 3175, 3177, 3203, 3237, 3253
Zero-point energy: 442.3 kJ/mol
Entropy at 298.15 K (vibrations below 60 cm^-1 counted as 60): 443.8 J/(mol K)
Rotational constants (GHz): 2.928, 0.469, 0.432